**Calculated vibrations (gas phase, harmonic)**

**O=C(O)[C@H]1NCC[C@@H](C(F)(F)F)[C@@]1(F)OC(F)(F)F, C8H8F7NO3**

Harmonic vibrations (cm^-1): 38, 50, 65, 86, 101, 116, 128, 156, 183, 198, 237, 245, 293, 304, 331, 338, 345, 389, 439, 473, 502, 524, 527, 542, 568, 594, 605, 629, 641, 661, 706, 728, 751, 798, 851, 860, 895, 924, 956, 1023, 1043, 1078, 1124, 1132, 1142, 1165, 1188, 1191, 1205, 1226, 1242, 1266, 1268, 1289, 1300, 1312, 1331, 1345, 1365, 1388, 1411, 1428, 1430, 1492, 1499, 1512, 1816, 2899, 2943, 3069, 3076, 3110, 3132, 3560, 3761
Zero-point energy: 113.7 kcal/mol
Entropy at 298.15 K (vibrations below 60 cm^-1 counted as 60): 544.1 J/(mol K)
Rotational constants (GHz): 0.554, 0.331, 0.274

**CSNC(=S)NCl, C2H5ClN2S2**

Harmonic vibrations (cm^-1): 63, 101, 134, 162, 182, 213, 323, 365, 467, 518, 573, 630, 716, 739, 817, 978, 984, 990, 1190, 1302, 1346, 1438, 1463, 1476, 1490, 3046, 3142, 3154, 3580, 3581
Zero-point energy: 50.3 kcal/mol
Entropy at 298.15 K (vibrations below 60 cm^-1 counted as 60): 394.4 J/(mol K)
Rotational constants (GHz): 2.161, 0.918, 0.699

**c1cnc2c(c1)nnc1ccncc12, C10H6N4**

Harmonic vibrations (cm^-1): 94, 118, 227, 228, 245, 415, 430, 434, 468, 507, 508, 549, 553, 638, 649, 742, 758, 759, 812, 845, 858, 859, 931, 965, 984, 1002, 1009, 1028, 1050, 1075, 1097, 1158, 1202, 1221, 1271, 1297, 1318, 1340, 1376, 1379, 1434, 1480, 1502, 1533, 1602, 1624, 1640, 1647, 3174, 3192, 3197, 3204, 3218, 3219
Zero-point energy: 91.6 kcal/mol
Entropy at 298.15 K (vibrations below 60 cm^-1 counted as 60): 392.8 J/(mol K)
Rotational constants (GHz): 1.674, 0.587, 0.435

**C/C(=C\[S@](C)=O)C(C)C, C7H14OS**

Harmonic vibrations (cm^-1): 30, 46, 88, 149, 173, 207, 230, 238, 256, 269, 301, 321, 374, 410, 430, 548, 556, 695, 775, 805, 838, 929, 935, 952, 973, 974, 990, 1057, 1099, 1115, 1136, 1172, 1218, 1323, 1334, 1349, 1368, 1401, 1419, 1423, 1453, 1472, 1488, 1491, 1495, 1508, 1513, 1519, 1679, 3034, 3036, 3040, 3042, 3044, 3103, 3111, 3114, 3116, 3120, 3140, 3145, 3147, 3154
Zero-point energy: 124.2 kcal/mol
Entropy at 298.15 K (vibrations below 60 cm^-1 counted as 60): 445.6 J/(mol K)
Rotational constants (GHz): 2.695, 0.664, 0.632

**FC(F)(F)c1ccc(/C=C/[C@H]2C[C@H]2Cl)cc1, C12H10ClF3**

Harmonic vibrations (cm^-1): 4, 23, 40, 48, 94, 125, 158, 206, 232, 241, 304, 341, 389, 402, 408, 419, 459, 522, 548, 586, 605, 644, 648, 675, 749, 769, 827, 830, 837, 850, 871, 884, 937, 974, 988, 991, 1020, 1035, 1065, 1091, 1098, 1126, 1129, 1175, 1179, 1205, 1206, 1219, 1246, 1286, 1322, 1332, 1336, 1349, 1360, 1414, 1450, 1486, 1559, 1622, 1666, 1705, 3144, 3147, 3162, 3173, 3182, 3192, 3207, 3207, 3216, 3244
Zero-point energy: 120.3 kcal/mol
Entropy at 298.15 K (vibrations below 60 cm^-1 counted as 60): 510.9 J/(mol K)
Rotational constants (GHz): 1.336, 0.147, 0.138

**FC(F)(F)c1ccc(/C=C\[C@H]2C[C@@H]2Cl)cc1, C12H10ClF3**

Harmonic vibrations (cm^-1): 5, 24, 36, 59, 107, 119, 185, 202, 233, 275, 313, 339, 365, 397, 410, 415, 479, 544, 568, 584, 608, 640, 681, 706, 740, 755, 782, 819, 857, 869, 880, 911, 957, 981, 983, 992, 999, 1035, 1071, 1091, 1101, 1108, 1131, 1152, 1176, 1206, 1208, 1223, 1232, 1269, 1288, 1333, 1346, 1359, 1369, 1435, 1462, 1486, 1558, 1617, 1666, 1687, 3144, 3145, 3168, 3180, 3184, 3196, 3203, 3210, 3215, 3244
Zero-point energy: 120.5 kcal/mol
Entropy at 298.15 K (vibrations below 60 cm^-1 counted as 60): 507.0 J/(mol K)
Rotational constants (GHz): 0.876, 0.205, 0.175